Distorted molecules, calculated positions (Å) and forces (eV/Å, ±0.009). Atoms in the order of the SMILES, hydrogens last

C=CC[C@H]1O[C@@H]1NC(C)=O

Energy above the relaxed shape: 0.531 eV

21
positions, forces
C -1.028 1.344 3.969 -0.020 -0.014 0.013
C -1.378 0.731 2.840 0.018 0.009 0.025
C -0.976 1.193 1.473 -0.011 -0.029 -0.031
C -0.173 0.138 0.762 0.021 -0.024 0.014
O -0.914 -1.011 0.298 0.013 0.011 0.002
C -0.315 -0.137 -0.660 -0.027 0.035 -0.019
N 0.750 -0.667 -1.419 -0.014 0.009 -0.002
C 0.686 -0.756 -2.787 0.091 -0.134 0.339
C 1.864 -1.442 -3.432 1.549 -2.185 2.075
O -0.224 -0.275 -3.429 0.022 -0.008 -0.112
H -1.333 0.965 4.934 0.004 0.006 -0.021
H -0.433 2.248 3.956 0.006 0.005 -0.002
H -1.973 -0.174 2.879 -0.008 -0.005 -0.001
H -1.861 1.407 0.871 0.000 0.000 0.004
H -0.386 2.108 1.544 0.012 0.024 0.005
H 0.773 -0.125 1.232 -0.027 0.006 -0.009
H -1.004 0.428 -1.272 0.008 -0.006 0.011
H 1.462 -1.184 -0.933 -0.005 0.002 -0.034
H 2.469 -2.275 -2.630 -1.828 2.540 -2.469
H 1.515 -1.969 -4.315 0.072 -0.143 0.097
H 2.577 -0.682 -3.749 0.122 -0.098 0.116

CC(C)[C@H]1C[C@H]1[SiH3]

Energy above the relaxed shape: 6.946 eV

21
positions, forces
C 0.165 1.554 -1.416 -1.788 -4.580 1.565
C 0.162 0.951 0.064 7.065 -1.064 -0.790
C 1.197 1.826 0.936 1.623 -5.162 1.878
C 0.910 -0.490 0.073 -17.283 -1.848 4.252
C 0.355 -1.499 1.239 2.947 0.350 -6.239
C -0.241 -1.747 -0.392 3.687 2.023 3.382
Si -2.126 -1.643 -0.476 4.516 11.437 -2.950
H -0.528 0.777 -1.997 1.245 2.366 0.756
H 1.161 1.548 -1.840 0.119 0.012 0.124
H -0.177 2.494 -1.157 -1.084 2.214 -0.996
H -0.642 0.824 0.669 -3.211 0.121 0.735
H 2.251 1.650 0.461 -1.876 1.086 1.007
H 1.355 1.277 2.248 -0.567 1.401 -3.960
H 0.869 2.776 1.166 -0.210 2.282 0.007
H 1.762 -0.369 -0.163 11.304 0.255 -3.321
H 1.243 -2.188 1.360 -1.846 0.514 1.138
H -0.409 -1.104 1.848 -0.092 0.042 1.261
H 0.339 -2.605 -0.752 -0.675 0.193 -0.157
H -2.350 -1.010 -1.857 -0.386 -0.664 0.582
H -2.334 -2.796 -0.426 -3.092 -10.872 0.842
H -2.634 -0.585 0.366 -0.396 -0.102 0.887

CC#C[C@H]1C(=O)NC(=O)[C@@H]1c1ccc(C)cc1

Energy above the relaxed shape: 10.965 eV

30
positions, forces
C -3.763 -1.571 2.626 3.928 -3.076 3.716
C -2.261 -1.261 2.364 1.986 1.749 0.112
C -1.056 -0.950 2.156 -2.959 1.083 1.219
C 0.338 -0.187 2.001 -5.199 -8.351 0.018
C 1.127 -0.643 3.201 2.720 2.369 -5.067
O 0.984 -0.339 4.319 0.493 -0.959 1.284
N 2.492 -0.940 2.296 -1.203 1.354 17.440
C 2.288 -1.121 1.134 -3.723 0.387 -8.046
O 3.171 -1.241 0.382 3.976 -1.477 -4.879
C 0.800 -0.802 0.719 3.756 -0.466 -2.174
C 0.774 -0.029 -0.713 -5.456 -8.949 5.203
C 1.428 1.004 -0.921 5.766 9.709 0.729
C 1.288 1.833 -1.998 -6.506 -9.570 -1.218
C 0.216 1.228 -2.964 4.303 10.797 -0.827
C -0.018 2.275 -4.100 -0.344 -5.956 -3.439
C -0.737 0.490 -2.530 -2.221 -9.562 0.249
C -0.263 -0.415 -1.500 2.311 7.820 -1.507
H -3.532 -2.752 2.745 -1.836 2.083 -1.473
H -4.322 -1.080 1.812 -0.429 -0.870 0.964
H -4.028 -1.541 3.911 0.462 1.153 -4.026
H 0.178 0.753 1.853 -0.804 5.916 0.127
H 3.234 -1.023 3.021 0.018 -0.306 -2.150
H 0.379 -1.752 0.455 -0.548 -0.444 0.444
H 1.977 1.447 -0.064 0.322 -0.515 -0.611
H 1.814 2.611 -2.066 3.753 6.196 -1.365
H 0.036 3.278 -3.919 0.478 2.402 0.958
H 0.787 1.904 -4.847 -1.125 1.359 0.685
H -1.015 2.056 -4.664 1.586 0.388 1.099
H -1.362 -0.300 -3.239 0.644 3.203 1.193
H -0.688 -1.234 -1.419 -4.149 -7.462 1.341

CC(=O)CC[C@](O)(C#N)P(C)C

Energy above the relaxed shape: 4.367 eV

26
positions, forces
C 0.632 -2.769 2.944 -0.580 2.321 0.723
C 0.116 -1.391 2.233 18.843 -9.789 -0.255
O -0.897 -1.150 2.376 -21.241 6.430 2.628
C 1.060 -0.807 1.379 3.758 5.081 -1.911
C 0.587 0.677 0.768 3.975 -3.767 -0.651
C -0.549 0.594 -0.176 1.375 -2.253 -2.548
O -1.790 0.648 0.383 -0.626 0.234 -0.394
C -0.341 -0.716 -1.060 -1.057 3.989 2.639
N -0.336 -1.520 -1.861 0.242 -2.322 -1.898
P -0.444 2.096 -1.125 -0.045 0.854 -4.876
C 0.975 1.667 -2.447 -1.978 -2.992 0.898
C -1.892 1.703 -2.505 -0.157 -3.095 8.060
H -0.251 -3.116 3.486 0.209 -0.265 -0.270
H 1.384 -2.497 3.697 0.108 -0.393 -0.442
H 0.972 -3.446 2.196 0.431 -0.617 -0.313
H 1.431 -1.431 0.585 -0.700 -0.569 -0.623
H 2.091 -0.648 1.849 -1.527 0.011 0.176
H 0.321 1.337 1.496 -0.524 1.677 2.325
H 1.573 1.055 0.293 -1.798 -0.429 0.441
H -1.660 0.105 1.131 -0.766 -1.102 1.953
H 1.902 1.488 -1.905 0.196 0.226 -0.302
H 0.643 0.626 -2.955 0.838 2.371 1.119
H 1.046 2.398 -3.224 0.086 0.617 -0.127
H -1.747 0.722 -2.874 0.162 -0.668 -0.629
H -1.852 2.475 -3.074 -0.005 4.601 -4.084
H -2.759 1.748 -1.754 0.781 -0.148 -1.639